Electron affinities of radicals, computed (gas phase, 298.15 K, machine-learned potential, ±0.6 kcal/mol)

| radical | anion | electron affinity (kcal/mol) |
| --- | --- | --- |
| C=C(C)CC(=S)OCC[NH] | C=C(C)CC(=S)OCC[NH-] | 27.7 |
| O=C[C]1CCC(Cc2ccccc2)C1 | O=C[C-]1CCC(Cc2ccccc2)C1 | 36.2 |
| C#CCC(=O)[CH]c1ccccc1 | C#CCC(=O)[CH-]c1ccccc1 | 51.3 |
| COCNC(=O)C([CH]C#N)C(N)=O | COCNC(=O)C([CH-]C#N)C(N)=O | 53.1 |
| C#C[CH]C(=O)Cc1ccccc1 | C#C[CH-]C(=O)Cc1ccccc1 | 53.3 |
| COCNC(=O)[C](CC#N)C(N)=O | COCNC(=O)[C-](CC#N)C(N)=O | 71.6 |
| [C]#CCC(=O)Cc1ccccc1 | [C-]#CCC(=O)Cc1ccccc1 | 78.9 |
| COC[N]C(=O)C(CC#N)C(N)=O | COC[N-]C(=O)C(CC#N)C(N)=O | 86.1 |
| COCNC(=O)C(CC#N)C([NH])=O | COCNC(=O)C(CC#N)C([NH-])=O | 91.0 |